Calculated positions (Å) and forces (eV/Å, ±0.009), distorted molecules. Atoms in the order of the SMILES, hydrogens last

# COC(C[S@@](C)=O)(OC)C(C)C

Energy above the relaxed shape: 0.394 eV

atom x y z Fx Fy Fz
C1 1.686 -2.005 0.013 -0.794 -0.026 0.069
O2 0.270 -1.691 0.240 1.519 -1.296 0.156
C3 -0.135 -0.440 -0.182 0.142 0.599 1.364
C4 0.575 0.663 0.651 0.362 0.134 -0.806
S5 1.896 1.561 -0.240 -1.482 0.600 -0.722
C6 2.139 2.761 1.062 1.490 0.274 -1.394
O7 3.111 0.752 -0.341 0.804 -0.539 0.346
O8 0.185 -0.217 -1.486 0.007 -0.289 -2.277
C9 -0.362 -1.173 -2.440 -0.649 1.470 -0.497
C10 -1.631 -0.422 0.065 -1.067 -1.092 0.908
C11 -1.952 -0.655 1.570 -0.829 1.280 -1.032
C12 -2.341 0.784 -0.477 0.194 1.642 0.626
H13 2.363 -1.343 0.558 -0.250 0.041 -0.124
H14 1.929 -1.969 -1.050 -0.062 0.184 0.106
H15 1.823 -3.028 0.357 -0.181 0.071 0.095
H16 -0.116 1.456 0.898 -0.239 0.169 0.139
H17 1.005 0.256 1.551 0.046 -0.200 0.365
H18 2.997 3.365 0.731 -0.267 -0.208 0.127
H19 2.400 2.249 1.932 0.395 -0.742 1.575
H20 1.314 3.398 1.199 -1.186 0.616 0.073
H21 -1.454 -0.930 -2.665 1.338 -0.406 0.397
H22 -0.257 -2.188 -2.078 -0.009 -0.111 0.030
H23 0.210 -1.012 -3.378 -0.302 -0.195 0.744
H24 -2.011 -1.317 -0.443 0.071 0.138 -0.052
H25 -1.601 0.195 2.160 -0.027 -0.178 0.106
H26 -3.035 -0.751 1.721 0.205 0.228 -0.154
H27 -1.530 -1.556 1.900 0.802 -1.043 0.522
H28 -2.068 1.027 -1.492 0.089 -0.122 -0.368
H29 -3.427 0.734 -0.417 0.031 -0.366 0.041
H30 -2.074 1.697 0.117 -0.154 -0.632 -0.359

Bond to hydrogen, length, relaxed length, force on H away from its neighbour:
C1–H13 1.093 1.089 -0.192
C1–H14 1.091 1.089 -0.111
C1–H15 1.088 1.086 -0.060
C4–H16 1.080 1.090 0.309
C4–H17 1.077 1.091 0.399
C6–H18 1.100 1.087 -0.361
C6–H19 1.043 1.088 1.777
C6–H20 1.051 1.088 1.314
C9–H21 1.141 1.091 -1.445
C9–H22 1.083 1.090 0.113
C9–H23 1.110 1.086 -0.812
C10–H24 1.097 1.091 -0.113
C11–H25 1.093 1.092 -0.090
C11–H26 1.098 1.089 -0.243
C11–H27 1.048 1.086 1.384
C12–H28 1.079 1.088 0.341
C12–H29 1.089 1.090 -0.012
C12–H30 1.121 1.091 -0.741

# CC(=O)N/C=C\CCO

Energy above the relaxed shape: 3.253 eV

atom x y z Fx Fy Fz
C1 1.207 0.348 3.039 -1.949 -1.090 -2.438
C2 1.797 0.132 1.549 1.037 3.536 3.236
O3 3.006 0.252 1.342 -1.170 -1.187 -0.203
N4 0.838 0.256 0.637 -0.962 -1.135 -5.282
C5 1.140 -0.002 -0.797 8.834 -0.280 8.159
C6 0.395 0.041 -1.756 -3.851 0.810 -11.260
C7 -1.006 0.464 -1.883 0.623 -0.629 5.355
C8 -1.911 -0.609 -1.349 -4.235 6.161 0.458
O9 -1.781 -0.676 0.028 -1.040 -4.695 2.036
H10 1.073 -0.747 3.265 -0.113 1.270 0.933
H11 0.151 0.900 2.957 2.282 -1.403 0.244
H12 1.866 0.920 3.682 0.190 -0.424 -0.106
H13 -0.165 0.121 0.659 0.073 -0.123 1.730
H14 2.277 -0.173 -0.958 -2.158 0.173 0.536
H15 0.837 -0.024 -2.865 -0.302 -0.380 2.695
H16 -1.053 1.236 -1.105 -0.662 0.516 -0.390
H17 -1.401 0.821 -2.742 -0.401 1.008 -2.968
H18 -1.804 -1.402 -1.933 0.334 -4.155 -1.701
H19 -2.992 -0.107 -1.511 1.774 -1.579 -0.138
H20 -2.215 -1.615 0.328 1.697 3.608 -0.899

Bond to hydrogen, length, relaxed length, force on H away from its neighbour:
C1–H10 1.126 1.090 -1.034
C1–H11 1.194 1.089 -2.683
C1–H12 1.084 1.085 -0.171
N4–H13 1.012 1.009 -0.018
C5–H14 1.161 1.079 -2.213
C6–H15 1.196 1.080 -2.591
C7–H16 1.097 1.093 0.115
C7–H17 1.011 1.091 3.036
C8–H18 0.991 1.091 4.365
C8–H19 1.203 1.094 -2.235
O9–H20 1.077 0.958 -4.080